Calculated positions (Å) and forces (eV/Å, ±0.009), distorted molecules. Atoms in the order of the SMILES, hydrogens last

C=CCC(=C)/C=C/B(O)O:

Energy above the relaxed shape: 3.089 eV

Positions:
C1 3.269 0.707 -0.580
C2 1.950 0.422 -0.109
C3 0.973 1.456 -0.190
C4 -0.276 0.928 -0.756
C5 -0.506 1.465 -2.073
C6 -1.098 -0.256 -0.358
C7 -0.888 -0.718 1.016
B8 -1.881 -1.919 1.392
O9 -1.879 -2.427 2.693
O10 -2.967 -2.257 0.591
H11 3.528 1.767 -0.777
H12 4.158 -0.059 -0.550
H13 1.785 -0.463 0.309
H14 1.235 2.467 -0.488
H15 0.613 1.633 0.917
H16 -1.343 1.012 -2.710
H17 0.105 2.072 -2.605
H18 -1.779 -0.617 -0.911
H19 -0.093 -0.352 1.610
H20 -1.225 -2.060 3.163
H21 -3.584 -2.959 0.988

Forces:
C1 -1.263 -1.449 1.679
C2 7.280 3.599 -3.252
C3 -2.939 0.661 4.923
C4 -1.786 0.753 -6.720
C5 -3.291 -4.635 2.954
C6 7.521 3.920 9.155
C7 -2.790 -1.349 -5.174
B8 -0.927 0.759 1.363
O9 -3.387 -1.931 -3.615
O10 -0.161 -1.363 0.927
H11 -0.203 -0.928 -0.329
H12 -2.048 1.545 0.003
H13 -1.083 -3.574 1.321
H14 0.276 -0.429 -0.659
H15 0.870 0.018 -1.198
H16 1.049 0.731 1.108
H17 1.934 2.123 -0.926
H18 -4.882 -2.484 -4.065
H19 0.485 0.434 0.458
H20 3.623 1.868 2.758
H21 1.720 1.730 -0.711

C=C[C@H](NC(C)=O)O/C=C/C(F)F:

Energy above the relaxed shape: 0.587 eV

Positions:
C1 2.919 -1.267 1.499
C2 1.566 -1.277 1.776
C3 0.576 -0.456 1.112
N4 -0.460 -1.279 0.603
C5 -1.792 -0.937 0.560
C6 -2.707 -1.932 -0.006
O7 -2.166 0.115 1.029
O8 1.215 0.280 0.032
C9 0.445 1.272 -0.473
C10 0.866 1.943 -1.610
C11 0.018 2.975 -2.084
F12 -0.332 2.780 -3.425
F13 0.690 4.194 -2.159
H14 3.573 -1.921 2.048
H15 3.300 -0.669 0.625
H16 1.237 -1.844 2.602
H17 0.098 0.272 1.773
H18 -0.225 -2.138 0.110
H19 -3.346 -2.359 0.820
H20 -2.254 -2.701 -0.558
H21 -3.427 -1.422 -0.657
H22 -0.468 1.518 0.030
H23 1.737 1.677 -2.093
H24 -0.918 3.211 -1.543

Forces:
C1 -2.200 0.569 -1.035
C2 4.101 0.134 -0.168
C3 -0.642 1.153 -1.214
N4 -0.828 -1.371 -0.864
C5 1.189 0.750 0.775
C6 -2.421 0.059 0.649
O7 -0.438 0.559 0.126
O8 -0.480 -0.100 0.640
C9 1.666 0.898 -2.409
C10 -2.021 -2.052 3.922
C11 -1.109 2.789 -2.036
F12 -0.030 -0.355 0.761
F13 -0.006 -0.379 0.379
H14 0.155 0.064 0.047
H15 -0.344 -0.742 1.255
H16 -0.522 -0.614 0.715
H17 0.066 -0.104 0.060
H18 0.270 0.490 0.372
H19 0.840 0.312 -0.744
H20 0.675 -1.066 -0.548
H21 0.273 -0.016 0.123
H22 -0.363 -0.006 0.274
H23 1.606 -0.346 -1.009
H24 0.561 -0.629 -0.071

CC#C[C@H]1CC[C@@H]1[C@@H]1CO1:

Energy above the relaxed shape: 0.311 eV

Positions:
C1 2.720 -3.179 0.270
C2 1.676 -2.169 0.427
C3 0.809 -1.340 0.559
C4 -0.202 -0.307 0.701
C5 -0.022 0.791 1.781
C6 -0.610 1.810 0.781
C7 -0.355 0.814 -0.319
C8 -1.198 0.652 -1.500
C9 -2.089 1.722 -1.944
O10 -2.590 0.631 -1.164
H11 2.987 -3.298 -0.778
H12 3.617 -2.895 0.819
H13 2.385 -4.144 0.646
H14 -1.197 -0.746 0.785
H15 -0.537 0.643 2.726
H16 1.035 0.971 1.964
H17 -0.167 2.802 0.749
H18 -1.691 1.891 0.888
H19 0.752 1.022 -0.735
H20 -0.921 -0.108 -2.223
H21 -2.435 1.747 -2.969
H22 -2.065 2.673 -1.426

Forces:
C1 0.034 0.008 0.039
C2 -0.011 0.009 -0.001
C3 -0.023 0.125 -0.183
C4 -0.721 -0.401 0.471
C5 0.075 -0.002 0.097
C6 -0.899 0.180 0.578
C7 4.918 0.736 -1.880
C8 -0.901 -0.158 -0.128
C9 -0.020 -0.007 0.125
O10 -0.449 0.007 -0.315
H11 -0.005 0.001 0.003
H12 -0.023 -0.009 -0.022
H13 -0.006 -0.004 -0.005
H14 0.003 -0.218 0.295
H15 0.018 0.005 -0.023
H16 0.008 0.006 -0.006
H17 0.030 -0.086 -0.195
H18 -0.072 0.176 0.321
H19 -2.088 -0.385 0.766
H20 0.107 0.019 0.077
H21 0.025 -0.014 -0.017
H22 0.002 0.012 0.001

C/C(C#N)=C/CCl:

Energy above the relaxed shape: 0.288 eV

Positions:
C1 -0.965 -0.648 1.593
C2 -0.462 -0.141 0.312
C3 -1.497 -0.050 -0.681
N4 -2.354 0.016 -1.458
C5 0.791 0.221 0.005
C6 1.227 0.722 -1.324
Cl7 2.500 -0.351 -1.984
H8 -1.640 -0.007 2.099
H9 -1.306 -1.649 1.570
H10 -0.022 -0.693 2.327
H11 1.555 0.136 0.769
H12 1.673 1.710 -1.252
H13 0.414 0.740 -2.043

Forces:
C1 3.976 -0.019 2.829
C2 -0.454 0.226 -1.042
C3 0.034 0.141 -0.424
N4 -0.017 -0.012 0.021
C5 0.005 -0.070 0.218
C6 -0.042 0.003 -0.009
Cl7 -0.001 -0.005 0.002
H8 -0.928 0.568 0.108
H9 -0.674 -0.891 -0.333
H10 -1.892 0.068 -1.397
H11 -0.007 -0.003 0.011
H12 -0.001 -0.007 0.015
H13 0.000 0.002 0.002

C#CC/C=C/COO:

Energy above the relaxed shape: 2.049 eV

Positions:
C1 -2.861 1.151 -0.869
C2 -1.694 1.178 -1.168
C3 -0.277 1.198 -1.520
C4 0.624 0.539 -0.513
C5 0.240 0.017 0.650
C6 0.886 -0.651 1.706
O7 0.906 -1.998 1.821
O8 1.255 -2.692 0.601
H9 -3.891 1.135 -0.614
H10 0.041 2.234 -1.662
H11 -0.144 0.712 -2.490
H12 1.674 0.511 -0.784
H13 -0.807 0.031 0.932
H14 2.228 -0.515 1.267
H15 1.100 -0.194 2.604
H16 0.410 -2.687 0.135

Forces:
C1 -0.034 0.013 -0.009
C2 0.025 0.007 -0.025
C3 -0.117 -0.017 0.084
C4 0.454 -0.234 0.322
C5 -3.559 0.668 -0.689
C6 9.057 -0.143 -3.550
O7 -1.968 -2.360 1.244
O8 0.073 0.692 0.010
H9 0.004 -0.001 -0.001
H10 0.022 -0.011 0.013
H11 0.024 -0.005 0.043
H12 0.059 -0.038 0.061
H13 -0.702 0.497 -0.809
H14 -2.678 0.253 1.027
H15 -0.666 0.719 2.290
H16 0.004 -0.038 -0.015

C[C@H]1O[C@@H]1CF:

Energy above the relaxed shape: 8.094 eV

Positions:
C1 -0.429 -1.312 1.179
C2 -0.489 -0.350 0.115
O3 -1.005 0.864 0.558
C4 0.361 0.910 -0.208
C5 0.861 1.426 -1.118
F6 1.647 0.796 -2.025
H7 -1.524 -1.620 1.644
H8 0.088 -0.859 2.039
H9 0.098 -2.393 0.966
H10 -1.075 -0.625 -0.694
H11 1.219 0.655 0.918
H12 0.851 2.414 -1.204
H13 -0.148 1.025 -1.988

Forces:
C1 0.070 -4.471 3.073
C2 -0.340 1.782 -1.412
O3 1.671 2.404 -1.615
C4 -6.867 -14.746 25.083
C5 1.959 5.519 -20.712
F6 3.165 -0.795 0.429
H7 2.516 1.034 -1.597
H8 -0.008 -0.290 -0.214
H9 -1.191 2.818 0.178
H10 -0.735 -1.010 -1.991
H11 -1.614 1.430 -2.494
H12 1.016 4.236 -0.421
H13 0.358 2.086 1.693

Clc1ccc([C@H]2C[C@@H]2/C=C\C2CC2)cc1:

Energy above the relaxed shape: 0.407 eV

Positions:
Cl1 4.994 -1.307 3.248
C2 3.876 -0.950 1.913
C3 3.903 -1.772 0.846
C4 3.019 -1.540 -0.232
C5 2.108 -0.468 -0.164
C6 1.117 -0.156 -1.253
C7 0.440 -1.247 -2.032
C8 -0.331 -0.351 -1.070
C9 -1.255 0.649 -1.668
C10 -2.398 1.129 -1.073
C11 -2.920 0.768 0.218
C12 -3.592 1.814 1.074
C13 -4.426 0.736 0.381
C14 2.115 0.348 0.965
C15 2.996 0.082 2.017
H16 4.558 -2.604 0.742
H17 3.007 -2.202 -1.097
H18 1.437 0.721 -1.855
H19 0.263 -1.131 -3.065
H20 0.599 -2.271 -1.615
H21 -0.589 -0.757 -0.115
H22 -0.958 1.075 -2.611
H23 -2.946 1.870 -1.615
H24 -2.435 0.002 0.802
H25 -3.527 1.777 2.158
H26 -3.677 2.815 0.642
H27 -4.872 -0.074 0.981
H28 -5.030 1.007 -0.443
H29 1.446 1.161 1.073
H30 2.992 0.723 2.917

Forces:
Cl1 -0.502 0.288 -0.500
C2 1.255 -0.452 1.857
C3 -0.864 -0.663 -2.590
C4 -0.326 0.490 0.562
C5 -0.227 -0.308 -0.333
C6 1.912 0.649 -0.958
C7 0.210 -1.187 2.286
C8 -0.819 0.620 -0.672
C9 -1.300 0.357 1.574
C10 2.385 -0.620 -1.388
C11 -0.793 -0.509 1.132
C12 -0.874 0.058 -0.483
C13 0.335 -0.359 1.366
C14 0.922 -0.849 0.549
C15 -0.831 1.711 0.575
H16 0.530 -0.367 0.318
H17 0.092 0.175 0.250
H18 -0.427 -0.576 0.442
H19 -0.109 0.015 -0.848
H20 -0.108 0.918 -0.819
H21 -0.310 -0.321 0.226
H22 0.025 -0.014 -0.308
H23 -0.336 0.395 -0.258
H24 0.310 -0.075 -0.194
H25 0.202 -0.056 -0.318
H26 0.102 -0.368 0.245
H27 0.452 0.578 -0.242
H28 -0.325 0.374 -0.731
H29 -0.599 0.583 -0.109
H30 0.017 -0.487 -0.633

CC(=O)CCCCO:

Energy above the relaxed shape: 0.581 eV

Positions:
C1 -1.804 -2.132 -0.323
C2 -1.215 -0.782 0.166
O3 -1.078 -0.651 1.366
C4 -0.861 0.310 -0.819
C5 -0.070 1.480 -0.250
C6 1.438 1.250 -0.195
C7 1.878 0.111 0.712
O8 1.510 0.310 2.060
H9 -2.535 -1.825 -1.169
H10 -2.193 -2.672 0.366
H11 -0.974 -2.590 -0.923
H12 -1.822 0.653 -1.215
H13 -0.347 -0.149 -1.670
H14 -0.261 2.358 -0.867
H15 -0.446 1.712 0.747
H16 1.919 2.165 0.154
H17 1.812 1.053 -1.204
H18 2.964 0.038 0.695
H19 1.489 -0.847 0.343
H20 0.566 0.122 2.123

Forces:
C1 2.810 5.648 -7.451
C2 -0.501 -1.333 0.756
O3 0.158 0.406 0.115
C4 -0.142 -0.328 -0.195
C5 0.046 -0.059 0.046
C6 -0.027 0.002 0.001
C7 -0.004 -0.019 0.016
O8 -0.013 0.004 -0.011
H9 0.726 -0.796 1.460
H10 -2.351 -3.461 4.480
H11 -0.683 -0.116 0.794
H12 -0.008 0.013 -0.014
H13 -0.008 0.021 0.007
H14 -0.018 -0.004 -0.017
H15 -0.006 0.005 0.023
H16 0.001 0.003 0.002
H17 0.002 -0.002 -0.007
H18 0.006 -0.002 -0.003
H19 0.003 0.014 0.001
H20 0.008 0.000 -0.001